Calculated forces (±0.00018 hartree/bohr), one bond to hydrogen stretched or pressed. Atoms in the order of the SMILES, hydrogens last

| molecule | bond | relaxed length (bohr) | length (bohr) | force on H, away from its neighbour (hartree/bohr) | energy above the relaxed shape (hartree) |
| --- | --- | --- | --- | --- | --- |
| C=CCC[C@@H](C=C)CC(=O)O | C3–H15 | 2.069 | 1.904 | 0.0704 | 0.0054 |
| Br[C@@H]1C=CC1 | C3–H7 | 2.040 | 2.447 | -0.0824 | 0.0206 |